**Calculated bond lengths and angles (isolated molecules, atoms numbered as in the SMILES, hydrogens last)**

**NC(=O)c1ccnc2c(NO)ccnc12**

| bond | length (Å) |
| --- | --- |
| N1-C2 | 1.344 |
| C2=O3 | 1.220 |
| C2-C4 | 1.516 |
| C4:C5 | 1.373 |
| C5:C6 | 1.406 |
| C6:N7 | 1.315 |
| N7:C8 | 1.356 |
| C8:C9 | 1.428 |
| C9-N10 | 1.376 |
| N10-O11 | 1.409 |
| C9:C12 | 1.375 |
| C12:C13 | 1.403 |
| C13:N14 | 1.316 |
| N14:C15 | 1.364 |
| C15:C4 | 1.427 |
| C15:C8 | 1.414 |
| N1-H16 | 1.003 |
| N1-H17 | 1.012 |
| C5-H18 | 1.080 |
| C6-H19 | 1.082 |
| N10-H20 | 1.012 |
| O11-H21 | 0.961 |
| C12-H22 | 1.078 |
| C13-H23 | 1.083 |

| angle | value (degrees) |
| --- | --- |
| N1-C2-O3 | 123.7 |
| N1-C2-C4 | 116.5 |
| O3-C2-C4 | 119.8 |
| C2-C4-C5 | 115.8 |
| C2-C4-C15 | 126.4 |
| C5-C4-C15 | 117.8 |
| C4-C5-C6 | 120.4 |
| C5-C6-N7 | 123.5 |
| C6-N7-C8 | 117.0 |
| N7-C8-C9 | 117.1 |
| N7-C8-C15 | 124.4 |
| C9-C8-C15 | 118.5 |
| C8-C9-N10 | 117.3 |
| C8-C9-C12 | 118.4 |

**NC(=O)c1ccnnc1**

| bond | length (Å) |
| --- | --- |
| N1-C2 | 1.359 |
| C2=O3 | 1.215 |
| C2-C4 | 1.499 |
| C4:C5 | 1.379 |
| C5:C6 | 1.391 |
| C6:N7 | 1.333 |
| N7:N8 | 1.331 |
| N8:C9 | 1.331 |
| C9:C4 | 1.395 |
| N1-H10 | 1.004 |
| N1-H11 | 1.002 |
| C5-H12 | 1.080 |
| C6-H13 | 1.081 |
| C9-H14 | 1.082 |

| angle | value (degrees) |
| --- | --- |
| N1-C2-O3 | 123.0 |
| N1-C2-C4 | 116.1 |
| O3-C2-C4 | 120.9 |
| C2-C4-C5 | 119.0 |
| C2-C4-C9 | 124.5 |
| C5-C4-C9 | 116.5 |
| C4-C5-C6 | 117.1 |
| C5-C6-N7 | 123.8 |
| C6-N7-N8 | 119.3 |
| N7-N8-C9 | 119.4 |
| N8-C9-C4 | 123.9 |

**NC(=O)c1cn[nH]c1**

| bond | length (Å) |
| --- | --- |
| N1-C2 | 1.364 |
| C2=O3 | 1.218 |
| C2-C4 | 1.474 |
| C4:C5 | 1.413 |
| C5:N6 | 1.326 |
| N6:N7 | 1.347 |
| N7:C8 | 1.344 |
| C8:C4 | 1.379 |
| N1-H9 | 1.004 |
| N1-H10 | 1.002 |
| C5-H11 | 1.077 |
| N7-H12 | 1.003 |
| C8-H13 | 1.075 |

| angle | value (degrees) |
| --- | --- |
| N1-C2-O3 | 122.2 |
| N1-C2-C4 | 115.7 |
| O3-C2-C4 | 122.0 |
| C2-C4-C5 | 131.7 |
| C2-C4-C8 | 124.0 |
| C5-C4-C8 | 104.4 |
| C4-C5-N6 | 111.8 |
| C5-N6-N7 | 104.1 |
| N6-N7-C8 | 113.5 |
| N7-C8-C4 | 106.3 |

**NC(=O)c1cnc(C(N)=O)nn1**

| bond | length (Å) |
| --- | --- |
| N1-C2 | 1.345 |
| C2=O3 | 1.216 |
| C2-C4 | 1.503 |
| C4:C5 | 1.400 |
| C5:N6 | 1.319 |
| N6:C7 | 1.339 |
| C7-C8 | 1.519 |
| C8-N9 | 1.350 |
| C8=O10 | 1.210 |
| C7:N11 | 1.330 |
| N11:N12 | 1.330 |
| N12:C4 | 1.324 |
| N1-H13 | 1.003 |
| N1-H14 | 1.004 |
| C5-H15 | 1.081 |
| N9-H16 | 1.003 |
| N9-H17 | 1.002 |

| angle | value (degrees) |
| --- | --- |
| N1-C2-O3 | 125.3 |
| N1-C2-C4 | 114.5 |
| O3-C2-C4 | 120.2 |
| C2-C4-C5 | 120.2 |
| C2-C4-N12 | 118.3 |
| C5-C4-N12 | 121.5 |
| C4-C5-N6 | 120.6 |
| C5-N6-C7 | 114.7 |
| N6-C7-C8 | 117.0 |
| N6-C7-N11 | 126.6 |
| C8-C7-N11 | 116.4 |
| C7-C8-N9 | 113.6 |
| C7-C8-O10 | 121.3 |
| N9-C8-O10 | 125.1 |

**NC(=O)c1cnc(COC(F)(F)F)c(S(=O)(=O)C2CCCCC2)n1**

| bond | length (Å) |
| --- | --- |
| N1-C2 | 1.346 |
| C2=O3 | 1.217 |
| C2-C4 | 1.503 |
| C4:C5 | 1.391 |
| C5:N6 | 1.330 |
| N6:C7 | 1.338 |
| C7-C8 | 1.502 |
| C8-O9 | 1.440 |
| O9-C10 | 1.343 |
| C10-F11 | 1.336 |
| C10-F12 | 1.331 |
| C10-F13 | 1.323 |
| C7:C14 | 1.403 |
| C14-S15 | 1.805 |
| S15=O16 | 1.430 |
| S15=O17 | 1.435 |
| S15-C18 | 1.782 |
| C18-C19 | 1.530 |
| C19-C20 | 1.526 |
| C20-C21 | 1.524 |
| C21-C22 | 1.524 |
| C22-C23 | 1.527 |
| C14:N24 | 1.327 |
| N24:C4 | 1.329 |
| C23-C18 | 1.525 |
| N1-H25 | 1.003 |
| N1-H26 | 1.005 |
| C5-H27 | 1.080 |
| C8-H28 | 1.087 |
| C8-H29 | 1.086 |
| C18-H30 | 1.092 |
| C19-H31 | 1.093 |
| C19-H32 | 1.089 |
| C20-H33 | 1.094 |
| C20-H34 | 1.090 |
| C21-H35 | 1.090 |
| C21-H36 | 1.094 |
| C22-H37 | 1.090 |
| C22-H38 | 1.094 |
| C23-H39 | 1.091 |
| C23-H40 | 1.092 |

| angle | value (degrees) |
| --- | --- |
| N1-C2-O3 | 125.4 |
| N1-C2-C4 | 114.0 |
| O3-C2-C4 | 120.7 |
| C2-C4-C5 | 120.3 |
| C2-C4-N24 | 118.4 |
| C5-C4-N24 | 121.3 |
| C4-C5-N6 | 121.3 |
| C5-N6-C7 | 117.9 |
| N6-C7-C8 | 115.1 |
| N6-C7-C14 | 120.1 |
| C8-C7-C14 | 124.8 |
| C7-C8-O9 | 106.6 |
| C8-O9-C10 | 114.9 |
| O9-C10-F11 | 112.2 |

**NC(=O)c1cnc(NCc2ccsc2)nc1**

| bond | length (Å) |
| --- | --- |
| N1-C2 | 1.368 |
| C2=O3 | 1.217 |
| C2-C4 | 1.483 |
| C4:C5 | 1.392 |
| C5:N6 | 1.326 |
| N6:C7 | 1.345 |
| C7-N8 | 1.351 |
| N8-C9 | 1.452 |
| C9-C10 | 1.502 |
| C10:C11 | 1.427 |
| C11:C12 | 1.364 |
| C12:S13 | 1.712 |
| S13:C14 | 1.710 |
| C7:N15 | 1.348 |
| N15:C16 | 1.324 |
| C16:C4 | 1.394 |
| C14:C10 | 1.368 |
| N1-H17 | 1.005 |
| N1-H18 | 1.002 |
| C5-H19 | 1.082 |
| N8-H20 | 1.005 |
| C9-H21 | 1.089 |
| C9-H22 | 1.087 |
| C11-H23 | 1.079 |
| C12-H24 | 1.077 |
| C14-H25 | 1.078 |
| C16-H26 | 1.084 |

| angle | value (degrees) |
| --- | --- |
| N1-C2-O3 | 122.0 |
| N1-C2-C4 | 116.2 |
| O3-C2-C4 | 121.8 |
| C2-C4-C5 | 119.2 |
| C2-C4-C16 | 125.3 |
| C5-C4-C16 | 115.5 |
| C4-C5-N6 | 123.2 |
| C5-N6-C7 | 115.8 |
| N6-C7-N8 | 118.2 |
| N6-C7-N15 | 126.3 |
| N8-C7-N15 | 115.5 |
| C7-N8-C9 | 123.9 |
| N8-C9-C10 | 113.2 |
| C9-C10-C11 | 124.1 |